Calculated reaction energies (isolated molecules, 298.15 K, from a machine-learned potential, ±3 kJ/mol)

reaction,ΔH (kJ/mol),Gibbs energy of reaction (kJ/mol),log10 K
sulfooxybenzene (O=S(=O)(O)Oc1ccccc1) + nitric acid (O[N+](=O)[O-]) ⇌ O=[N+]([O-])c1cccc(OS(=O)(=O)O)c1 + water (O),-119,-112,19.7
sulfooxybenzene (O=S(=O)(O)Oc1ccccc1) + nitric acid (O[N+](=O)[O-]) ⇌ O=[N+]([O-])c1ccc(OS(=O)(=O)O)cc1 + water (O),-119,-114,19.9
nitroaminobenzene (O=[N+]([O-])Nc1ccccc1) + nitric acid (O[N+](=O)[O-]) ⇌ O=[N+]([O-])Nc1ccccc1[N+](=O)[O-] + water (O),-116,-109,19.0
nitroaminobenzene (O=[N+]([O-])Nc1ccccc1) + chlorine (ClCl) ⇌ O=[N+]([O-])Nc1cccc(Cl)c1 + hydrogen chloride (Cl),-119,-117,20.5